**Conformers of C[C@H]1C[C@@H](C(=O)Nc2ccccc2)CCCC[C@H]1N, computed (gas phase, atoms numbered as in the SMILES, hydrogens last, from a machine-learned potential, ±0.1 kcal/mol)**

conformer,shape,energy above the lowest (kcal/mol)
1,C3-C4-C5-O6 71°; C4-C5-N7-C8 179°; C5-N7-C8-C9 -178°; C17-C18-N19-H42 -49°,0.00
2,C3-C4-C5-O6 -148°; C4-C5-N7-C8 175°; C5-N7-C8-C9 -179°; C17-C18-N19-H42 -49°,0.11
3,C3-C4-C5-O6 38°; C4-C5-N7-C8 -174°; C5-N7-C8-C9 180°; C17-C18-N19-H42 -174°,0.60
4,C3-C4-C5-O6 86°; C4-C5-N7-C8 173°; C5-N7-C8-C9 -177°; C17-C18-N19-H42 -173°,0.69
5,C3-C4-C5-O6 -129°; C4-C5-N7-C8 178°; C5-N7-C8-C9 -177°; C17-C18-N19-H42 -172°,1.09